**Vibrations (calculated, isolated molecules, harmonic)**

CC[C@@]1(/C=C/[C@H]2CC[C@@H]3CCSC[C@@H]32)NCCC[C@H]2CCC[C@H]21, C21H35NS:

Frequencies (harmonic, cm-1): 16, 20, 36, 54, 78, 97, 124, 135, 144, 160, 169, 181, 204, 214, 221, 245, 257, 278, 281, 310, 322, 332, 344, 350, 370, 397, 413, 433, 460, 489, 520, 547, 557, 565, 599, 615, 644, 676, 695, 712, 761, 770, 778, 807, 816, 826, 834, 842, 873, 875, 892, 916, 920, 924, 945, 952, 963, 967, 975, 984, 997, 1000, 1010, 1027, 1037, 1042, 1052, 1064, 1070, 1077, 1080, 1095, 1110, 1114, 1124, 1135, 1139, 1151, 1163, 1168, 1185, 1195, 1206, 1219, 1227, 1229, 1237, 1239, 1251, 1261, 1274, 1278, 1292, 1295, 1305, 1309, 1310, 1313, 1319, 1327, 1329, 1336, 1340, 1342, 1346, 1347, 1355, 1356, 1363, 1370, 1383, 1390, 1397, 1398, 1405, 1411, 1418, 1473, 1484, 1492, 1493, 1495, 1495, 1497, 1501, 1504, 1506, 1509, 1513, 1514, 1516, 1523, 1706, 2964, 3001, 3005, 3020, 3022, 3023, 3024, 3027, 3029, 3029, 3031, 3039, 3040, 3041, 3046, 3048, 3051, 3052, 3060, 3070, 3070, 3073, 3076, 3084, 3094, 3095, 3099, 3101, 3104, 3106, 3112, 3114, 3118, 3124, 3537
Zero-point energy: 1393 kJ/mol
Entropy at 298.15 K (vibrations below 60 cm^-1 counted as 60): 644.4 J/(mol K)
Rotational constants (GHz): 0.437, 0.128, 0.109

CC[C@@]1(/C=N/O)C[C@@H](C(C)(C)CCl)CN1, C11H21ClN2O:

Frequencies (harmonic, cm-1): 17, 27, 53, 82, 113, 116, 155, 185, 188, 202, 227, 243, 252, 264, 282, 301, 334, 361, 372, 387, 396, 421, 448, 503, 526, 557, 569, 675, 764, 779, 811, 813, 842, 886, 898, 922, 950, 957, 961, 969, 996, 1000, 1016, 1033, 1051, 1083, 1087, 1114, 1132, 1144, 1163, 1206, 1218, 1262, 1267, 1278, 1287, 1299, 1308, 1320, 1330, 1342, 1365, 1370, 1404, 1407, 1414, 1423, 1437, 1480, 1482, 1491, 1496, 1499, 1503, 1504, 1513, 1516, 1517, 1523, 1703, 3019, 3028, 3032, 3034, 3038, 3040, 3046, 3071, 3076, 3093, 3098, 3106, 3108, 3108, 3112, 3122, 3126, 3127, 3138, 3535, 3845
Zero-point energy: 830 kJ/mol
Entropy at 298.15 K (vibrations below 60 cm^-1 counted as 60): 547.6 J/(mol K)
Rotational constants (GHz): 0.727, 0.340, 0.277

CC[C@@]1(/C=N/O)C[C@H](C(C)(C)CCl)CN1, C11H21ClN2O:

Frequencies (harmonic, cm-1): 25, 41, 62, 89, 104, 144, 167, 180, 188, 192, 225, 246, 262, 267, 299, 304, 335, 373, 381, 394, 398, 419, 472, 505, 527, 543, 570, 666, 756, 790, 800, 822, 854, 873, 899, 920, 950, 954, 960, 966, 994, 1012, 1015, 1040, 1046, 1076, 1096, 1107, 1124, 1148, 1152, 1200, 1227, 1260, 1268, 1270, 1292, 1299, 1313, 1322, 1333, 1344, 1359, 1368, 1397, 1405, 1422, 1424, 1428, 1474, 1481, 1489, 1492, 1499, 1505, 1507, 1510, 1513, 1517, 1518, 1700, 3021, 3031, 3034, 3038, 3044, 3054, 3062, 3068, 3079, 3103, 3109, 3116, 3117, 3119, 3120, 3121, 3123, 3129, 3142, 3488, 3845
Zero-point energy: 830 kJ/mol
Entropy at 298.15 K (vibrations below 60 cm^-1 counted as 60): 544.0 J/(mol K)
Rotational constants (GHz): 0.744, 0.330, 0.292

CC[C@@]1(/C=N/O)C[C@H]1COc1ccc(SCCl)nn1, C12H16ClN3O2S:

Frequencies (harmonic, cm-1): 13, 21, 36, 40, 46, 61, 80, 93, 123, 142, 162, 187, 208, 226, 244, 249, 290, 321, 326, 345, 388, 392, 416, 425, 445, 466, 523, 532, 546, 571, 641, 695, 709, 763, 764, 767, 795, 838, 848, 856, 862, 903, 940, 962, 971, 991, 994, 1014, 1034, 1042, 1054, 1069, 1082, 1101, 1110, 1136, 1162, 1192, 1201, 1221, 1252, 1268, 1276, 1283, 1314, 1331, 1335, 1344, 1378, 1389, 1419, 1427, 1438, 1459, 1474, 1492, 1504, 1506, 1512, 1518, 1584, 1640, 1696, 3034, 3038, 3063, 3089, 3103, 3110, 3111, 3116, 3120, 3142, 3168, 3189, 3198, 3220, 3244, 3846
Zero-point energy: 719 kJ/mol
Entropy at 298.15 K (vibrations below 60 cm^-1 counted as 60): 617.9 J/(mol K)
Rotational constants (GHz): 0.761, 0.100, 0.095

CC[C@@]1(/C=N\O)C[C@@H]1COc1ccc(SCCl)nn1, C12H16ClN3O2S:

Frequencies (harmonic, cm-1): 14, 22, 41, 43, 51, 56, 84, 88, 128, 145, 174, 202, 212, 231, 245, 263, 267, 317, 330, 358, 393, 414, 426, 435, 478, 502, 526, 545, 603, 640, 643, 695, 711, 763, 767, 780, 800, 842, 848, 856, 860, 895, 910, 923, 961, 982, 994, 1016, 1032, 1042, 1043, 1066, 1089, 1103, 1110, 1134, 1162, 1192, 1196, 1220, 1256, 1268, 1275, 1289, 1326, 1331, 1337, 1354, 1363, 1381, 1402, 1417, 1428, 1447, 1474, 1494, 1506, 1507, 1513, 1514, 1584, 1639, 1698, 3035, 3036, 3058, 3084, 3105, 3110, 3112, 3118, 3143, 3160, 3168, 3190, 3198, 3220, 3234, 3842
Zero-point energy: 721 kJ/mol
Entropy at 298.15 K (vibrations below 60 cm^-1 counted as 60): 613.2 J/(mol K)
Rotational constants (GHz): 0.627, 0.117, 0.108